Conformers, calculated (isolated molecules, atoms numbered as in the SMILES, hydrogens last, machine-learned potential, ±0.4 kJ/mol)

NC[C@@]12COCN[C@@H]1[C@H](/N=C\[C@@H]1O[C@@H](NO)C[C@@H]1Cl)S2:

| conformer | shape | relative energy (kJ/mol) |
| --- | --- | --- |
| 1 | H21-N1-C2-C3 78°; N1-C2-C3-C4 71°; C8-C9-N10-C11 -172°; N10-C11-C12-O13 -141°; O13-C14-N15-O16 57°; hydrogen bond N7-H···N10 2.16 Å | 0.0 |
| 2 | H21-N1-C2-C3 179°; N1-C2-C3-C4 -173°; C8-C9-N10-C11 176°; N10-C11-C12-O13 13°; O13-C14-N15-O16 58° | 0.5 |
| 3 | H21-N1-C2-C3 -47°; N1-C2-C3-C4 -175°; C8-C9-N10-C11 -155°; N10-C11-C12-O13 -38°; O13-C14-N15-O16 59°; C2 on C3 axial; S20 on C3 axial; C9 on C8 axial | 10.4 |
| 4 | H21-N1-C2-C3 162°; N1-C2-C3-C4 -64°; C8-C9-N10-C11 169°; N10-C11-C12-O13 -85°; O13-C14-N15-O16 55°; hydrogen bond N7-H···N10 2.20 Å | 10.6 |

NC[C@@]12COCN[C@H]1[C@@H](/N=C/[C@H]1O[C@H](NO)C[C@@H]1Cl)S2:

| conformer | shape | relative energy (kJ/mol) |
| --- | --- | --- |
| 1 | H21-N1-C2-C3 -59°; N1-C2-C3-C4 79°; C8-C9-N10-C11 -126°; N10-C11-C12-O13 147°; O13-C14-N15-O16 -58°; C2 on C3 axial; S20 on C3 equatorial; C9 on C8 equatorial | 0.0 |
| 2 | H21-N1-C2-C3 72°; N1-C2-C3-C4 79°; C8-C9-N10-C11 129°; N10-C11-C12-O13 -116°; O13-C14-N15-O16 78°; C2 on C3 axial; S20 on C3 equatorial; C9 on C8 equatorial | 0.2 |
| 3 | H21-N1-C2-C3 64°; N1-C2-C3-C4 -66°; C8-C9-N10-C11 -142°; N10-C11-C12-O13 -128°; O13-C14-N15-O16 -57°; C2 on C3 axial; S20 on C3 equatorial; C9 on C8 equatorial; hydrogen bond N1-H···O5 2.26 Å; hydrogen bond N7-H···N1 2.22 Å | 2.2 |
| 4 | H21-N1-C2-C3 76°; N1-C2-C3-C4 77°; C8-C9-N10-C11 -138°; N10-C11-C12-O13 -123°; O13-C14-N15-O16 -60°; C2 on C3 axial; S20 on C3 equatorial; C9 on C8 equatorial | 6.7 |
| 5 | H21-N1-C2-C3 155°; N1-C2-C3-C4 68°; C8-C9-N10-C11 -144°; N10-C11-C12-O13 -26°; O13-C14-N15-O16 75°; C2 on C3 axial; S20 on C3 equatorial; C9 on C8 equatorial | 20.2 |

NC[C@@]12COCN[C@H]1[C@@H](/N=C\[C@@H]1O[C@@H](NO)C[C@@H]1Cl)S2:

| conformer | shape | relative energy (kJ/mol) |
| --- | --- | --- |
| 1 | H21-N1-C2-C3 -169°; N1-C2-C3-C4 75°; C8-C9-N10-C11 -96°; N10-C11-C12-O13 -153°; O13-C14-N15-O16 -63°; C2 on C3 axial; S20 on C3 equatorial; C9 on C8 equatorial | 0.0 |
| 2 | H21-N1-C2-C3 75°; N1-C2-C3-C4 77°; C8-C9-N10-C11 -167°; N10-C11-C12-O13 -48°; O13-C14-N15-O16 56°; C2 on C3 axial; S20 on C3 equatorial; C9 on C8 equatorial | 3.7 |
| 3 | H21-N1-C2-C3 64°; N1-C2-C3-C4 -64°; C8-C9-N10-C11 -95°; N10-C11-C12-O13 -153°; O13-C14-N15-O16 -169°; C2 on C3 axial; S20 on C3 equatorial; C9 on C8 equatorial; hydrogen bond N1-H···O5 2.26 Å; hydrogen bond N7-H···N1 2.22 Å | 6.3 |
| 4 | H21-N1-C2-C3 -61°; N1-C2-C3-C4 -127°; C8-C9-N10-C11 -174°; N10-C11-C12-O13 -155°; O13-C14-N15-O16 57°; C2 on C3 axial; S20 on C3 equatorial; C9 on C8 equatorial; hydrogen bond N1-H···N10 2.06 Å; hydrogen bond N7-H···N1 2.17 Å | 8.8 |
| 5 | H21-N1-C2-C3 75°; N1-C2-C3-C4 75°; C8-C9-N10-C11 -95°; N10-C11-C12-O13 -152°; O13-C14-N15-O16 171°; C2 on C3 axial; S20 on C3 equatorial; C9 on C8 equatorial | 10.1 |

NC[C@@]12COCS[C@H]1[C@@H]([N+](=O)[O-])CCCN2:

| conformer | shape | relative energy (kJ/mol) |
| --- | --- | --- |
| 1 | H17-N1-C2-C3 -132°; N1-C2-C3-C4 152°; C8-C9-N10-O11 130°; C2 on C3 axial; N16 on C3 equatorial; C9 on C8 equatorial; hydrogen bond N1-H···O12 2.21 Å; hydrogen bond N16-H···N1 2.06 Å | 0.0 |
| 2 | H17-N1-C2-C3 156°; N1-C2-C3-C4 53°; C8-C9-N10-O11 27°; C2 on C3 axial; N16 on C3 equatorial; C9 on C8 equatorial | 2.6 |
| 3 | H17-N1-C2-C3 -95°; N1-C2-C3-C4 57°; C8-C9-N10-O11 102°; C2 on C3 axial; N16 on C3 equatorial; C9 on C8 equatorial | 5.4 |
| 4 | H17-N1-C2-C3 -72°; N1-C2-C3-C4 52°; C8-C9-N10-O11 25°; C2 on C3 axial; N16 on C3 equatorial; C9 on C8 equatorial | 11.2 |
| 5 | H17-N1-C2-C3 48°; N1-C2-C3-C4 -62°; C8-C9-N10-O11 -66°; C2 on C3 axial; N16 on C3 equatorial; C9 on C8 equatorial | 12.4 |

NC[C@@]12COCS[C@H]1[C@H]([N+](=O)[O-])CCCN2:

| conformer | shape | relative energy (kJ/mol) |
| --- | --- | --- |
| 1 | H17-N1-C2-C3 -158°; N1-C2-C3-C4 -177°; C8-C9-N10-O11 84°; C2 on C3 axial; N16 on C3 equatorial; C9 on C8 equatorial | 0.0 |
| 2 | H17-N1-C2-C3 -86°; N1-C2-C3-C4 54°; C8-C9-N10-O11 125°; C2 on C3 axial; N16 on C3 equatorial; C9 on C8 equatorial | 2.7 |
| 3 | H17-N1-C2-C3 96°; N1-C2-C3-C4 175°; C8-C9-N10-O11 -49°; C2 on C3 axial; N16 on C3 equatorial; C9 on C8 equatorial | 3.1 |
| 4 | H17-N1-C2-C3 -80°; N1-C2-C3-C4 55°; C8-C9-N10-O11 -57°; C2 on C3 axial; N16 on C3 equatorial; C9 on C8 equatorial | 3.7 |
| 5 | H17-N1-C2-C3 37°; N1-C2-C3-C4 58°; C8-C9-N10-O11 135°; C2 on C3 axial; N16 on C3 equatorial; C9 on C8 equatorial | 6.1 |

NC[C@@]12CSCN[C@@]1(OC(=O)C1NCCCN1)CCC[C@@H]2C=O:

| conformer | shape | relative energy (kJ/mol) |
| --- | --- | --- |
| 1 | H24-N1-C2-C3 51°; N1-C2-C3-C4 47°; N7-C8-O9-C10 52°; C8-O9-C10-O11 5°; O9-C10-C12-N13 52° | 0.0 |
| 2 | H24-N1-C2-C3 62°; N1-C2-C3-C4 -71°; N7-C8-O9-C10 52°; C8-O9-C10-O11 -1°; O9-C10-C12-N13 -176°; hydrogen bond N7-H···O11 2.24 Å | 11.3 |
| 3 | H24-N1-C2-C3 -87°; N1-C2-C3-C4 52°; N7-C8-O9-C10 54°; C8-O9-C10-O11 -8°; O9-C10-C12-N13 -175°; hydrogen bond N7-H···O11 2.26 Å; hydrogen bond N17-H···O23 2.18 Å | 17.7 |
| 4 | H24-N1-C2-C3 71°; N1-C2-C3-C4 -79°; N7-C8-O9-C10 58°; C8-O9-C10-O11 18°; O9-C10-C12-N13 158°; hydrogen bond N7-H···N1 2.20 Å | 20.8 |
| 5 | H24-N1-C2-C3 157°; N1-C2-C3-C4 50°; N7-C8-O9-C10 51°; C8-O9-C10-O11 2°; O9-C10-C12-N13 161°; hydrogen bond N7-H···O11 2.24 Å; hydrogen bond N13-H···O11 2.18 Å | 21.1 |